Boat cut from silicon, H22Si14, heated, 1.5 ps at each temperature, calculated

| temperature (K) | bonds left from before heating | pieces | outcome |
| --- | --- | --- | --- |
| 300 | 100% | 1 | holds its shape |
| 700 | 100% | 1 | holds its shape |
| 1100 | 100% | 1 | holds its shape |
| 1600 | 100% | 1 | holds its shape |
| 2200 | 90% | 1 | bends but holds |

Relaxed (Å):
Si (-3.84, 1.29, 1.43); Si (-2.61, -0.22, 2.72); Si (-2.13, 2.64, 0.56); Si (-1.24, -1.49, 1.31); Si (-1.29, 1.39, -1.23); Si (-1.35, 1.31, 3.95); Si (0.05, -0.14, -0.09); Si (-0.45, 2.59, 2.21); Si (1.28, 1.33, 1.26); Si (2.60, 0.12, 2.75); Si (2.62, 2.66, -0.10); Si (3.96, -1.29, 1.48); Si (3.98, 1.27, -1.39); Si (5.30, -0.02, 0.05); H (-4.63, 0.65, 0.36); H (-4.75, 2.07, 2.31); H (-3.45, -1.10, 3.56); H (-2.57, 4.00, 0.19); H (-2.09, -2.39, 0.50); H (-0.33, -2.33, 2.13); H (-2.38, 0.76, -2.01); H (-0.45, 2.20, -2.14); H (-2.25, 2.12, 4.80); H (-0.30, 0.70, 4.80); H (0.91, -0.96, -0.97); H (0.01, 3.94, 2.62); H (3.43, 1.02, 3.58); H (1.74, -0.68, 3.65); H (3.47, 3.54, 0.75); H (1.77, 3.52, -0.95); H (3.08, -2.16, 0.67); H (4.80, -2.15, 2.34); H (3.12, 0.38, -2.20); H (4.84, 2.06, -2.30); H (6.13, 0.89, 0.86); H (6.20, -0.90, -0.73)

Bracelet cut from diamond, C10H16, heated, 1.5 ps at each temperature

temperature (K)  bonds left from before heating  pieces  outcome
300              100%                            1       holds its shape
700              100%                            1       holds its shape
1100             100%                            1       holds its shape
1600             100%                            1       holds its shape
2200             100%                            1       holds its shape

Relaxed (Å):
C 2.69 0.89 -0.90
C 3.58 0.01 -0.01
C 3.57 1.78 -1.78
C 4.46 -0.87 -0.90
C 4.46 0.90 -2.66
C 4.46 0.90 0.87
C 4.45 2.67 -0.89
C 5.35 0.02 -1.78
C 5.34 1.78 -0.01
C 6.22 0.90 -0.89
H 2.05 0.27 -1.52
H 2.04 1.51 -0.28
H 2.94 -0.62 0.61
H 2.94 2.41 -2.41
H 3.84 -1.51 -1.52
H 5.09 -1.52 -0.28
H 3.84 0.28 -3.32
H 5.09 1.53 -3.31
H 3.83 1.52 1.52
H 5.08 0.28 1.52
H 3.83 3.31 -0.27
H 5.08 3.32 -1.51
H 5.98 -0.61 -2.41
H 5.97 2.42 0.62
H 6.87 0.28 -0.27
H 6.87 1.53 -1.51

Car cut from gold, Au46

Root-mean-square spreads of the atoms along three axes (Å): as cut 4.2 × 3.3 × 2.6, relaxed 2.8 × 2.7 × 2.2

Energy released: 30.1 eV, error not measured

Cross cut from diamond, C21H34, heated, 1.5 ps at each temperature

temperature (K)	bonds left from before heating	pieces	outcome
300	100%	1	holds its shape
700	100%	1	holds its shape
1100	100%	1	holds its shape
1600	100%	1	holds its shape
2200	100%	1	holds its shape

Relaxed (Å):
C (-7.29, 0.14, -0.12); C (-6.44, -0.81, -0.96); C (-6.44, 0.98, 0.82); C (-5.54, -1.67, -0.08); C (-5.54, 0.09, 1.68); C (-4.64, -0.82, 0.83); C (-3.56, -0.04, 0.05); C (-2.65, -0.94, -0.82); C (-2.65, 0.82, 0.95); C (-1.77, -1.82, 0.07); C (-1.76, -0.05, -1.69); C (-1.77, -0.08, 1.83); C (-1.75, 1.69, 0.06); C (-0.87, -0.95, 0.95); C (-0.84, 0.81, -0.80); C (0.07, -0.08, 0.08); C (0.99, -0.93, -0.82); C (1.00, 0.81, 0.93); C (2.02, -1.75, -0.04); C (2.02, 0.01, 1.74); C (2.89, -0.85, 0.84); H (-7.90, 0.78, -0.76); H (-7.99, -0.46, 0.48); H (-7.08, -1.45, -1.57); H (-5.83, -0.22, -1.66); H (-7.07, 1.59, 1.47); H (-5.83, 1.67, 0.24); H (-4.96, -2.36, -0.68); H (-6.18, -2.28, 0.56); H (-4.95, 0.69, 2.37); H (-6.17, -0.55, 2.30); H (-4.13, -1.51, 1.52); H (-4.07, 0.65, -0.63); H (-3.26, -1.56, -1.47); H (-3.25, 1.47, 1.57); H (-1.18, -2.50, -0.55); H (-2.39, -2.46, 0.71); H (-1.18, -0.66, -2.38); H (-2.38, 0.61, -2.30); H (-1.17, 0.54, 2.50); H (-2.39, -0.72, 2.46); H (-1.17, 2.38, 0.68); H (-2.38, 2.31, -0.59); H (-0.27, -1.60, 1.59); H (-0.21, 1.44, -1.43); H (0.42, -1.59, -1.46); H (1.53, -0.24, -1.48); H (0.43, 1.45, 1.60); H (1.53, 1.47, 0.25); H (2.64, -2.31, -0.73); H (1.51, -2.48, 0.59); H (2.64, 0.71, 2.31); H (1.51, -0.61, 2.47); H (3.58, -1.45, 1.43); H (3.49, -0.21, 0.20)

Fish cut from zinc oxide, Zn13O13, heated, 1.5 ps at each temperature

temperature (K)  bonds left from before heating  pieces  outcome
300              100%                            1       bends but holds
700              97%                             1       bends but holds
1100             93%                             1       bends but holds
1600             83%                             1       rearranges
2200             73%                             1       rearranges

Rocket cut from copper, Cu46

Root-mean-square spreads of the atoms along three axes (Å): as cut 5.2 × 2.1 × 2.0, relaxed 3.7 × 1.8 × 1.6

Energy released: 16.3 eV, error not measured

As cut (Å):
Cu (-3.56, -3.59, -3.57); Cu (-3.61, -1.78, -1.81); Cu (-3.60, 3.59, -0.01); Cu (-3.60, 5.34, -1.80); Cu (-1.81, -3.56, -1.81); Cu (-1.78, -1.79, 0.04); Cu (-1.80, 0.02, 1.81); Cu (-1.78, 0.02, 5.41); Cu (-1.78, 0.01, 9.01); Cu (-1.80, 0.03, 12.57); Cu (-1.80, 1.79, -0.01); Cu (-1.79, 1.81, 3.60); Cu (-1.80, 1.79, 7.18); Cu (-1.78, 1.79, 10.76); Cu (-1.83, 1.80, 14.37); Cu (-1.78, 3.61, -1.81); Cu (-1.80, 3.61, 1.81); Cu (-1.81, 5.35, -0.01); Cu (-0.01, -1.76, 1.83); Cu (0.01, -1.82, 5.41); Cu (0.01, -1.81, 8.98); Cu (0.00, 0.01, 0.01); Cu (-0.02, 0.03, 3.60); Cu (-0.02, 0.02, 7.19); Cu (0.01, 0.01, 10.73); Cu (0.02, -0.03, 14.38); Cu (-0.05, 1.77, 1.75); Cu (0.02, 1.80, 5.39); Cu (0.00, 1.83, 9.02); Cu (0.01, 1.78, 12.55); Cu (-0.01, 3.59, -0.01); Cu (-0.01, 3.61, 3.56); Cu (0.01, 3.55, 7.22); Cu (-0.01, 3.56, 10.77); Cu (1.79, -0.01, 1.76); Cu (1.78, 0.01, 5.39); Cu (1.81, 0.01, 8.97); Cu (1.77, 0.04, 12.56); Cu (1.82, 1.79, -0.05); Cu (1.77, 1.84, 3.57); Cu (1.81, 1.81, 7.19); Cu (1.75, 1.80, 10.78); Cu (3.58, 0.01, 0.00); Cu (3.57, 1.79, -1.82); Cu (5.37, -0.01, -1.82); Cu (5.39, 1.80, -3.61)

Relaxed (Å):
Cu -2.44 -0.92 -1.79
Cu -2.63 -0.09 0.43
Cu -2.96 2.45 0.10
Cu -1.51 3.49 -1.75
Cu -0.50 -1.03 -0.40
Cu -2.00 -2.27 1.16
Cu -2.56 -0.55 2.98
Cu -2.37 -0.23 5.43
Cu -1.94 0.03 7.85
Cu -1.30 0.15 10.16
Cu -1.66 1.46 1.90
Cu -2.73 1.78 4.05
Cu -1.64 1.96 6.30
Cu -1.35 2.21 8.76
Cu -0.81 2.40 11.09
Cu -1.34 1.18 -1.24
Cu -2.37 3.67 2.33
Cu -0.75 3.32 0.50
Cu -0.68 -1.66 4.37
Cu 1.37 -1.68 5.91
Cu -1.03 -2.00 6.79
Cu -0.38 -0.73 2.03
Cu -0.49 0.77 4.00
Cu -0.05 0.13 6.33
Cu 0.39 -0.88 8.52
Cu 0.71 -0.98 10.95
Cu -0.03 3.01 2.87
Cu 0.53 2.70 5.25
Cu 0.75 2.07 7.51
Cu 0.84 1.19 9.88
Cu 1.66 3.07 1.17
Cu -1.54 3.81 4.69
Cu -0.63 3.99 7.10
Cu 0.61 3.56 9.36
Cu 1.54 -1.28 3.45
Cu 1.92 0.65 4.88
Cu 2.30 0.20 7.25
Cu 2.61 -0.37 9.55
Cu 1.70 0.95 2.46
Cu 2.37 2.87 3.71
Cu 2.79 2.46 6.24
Cu 2.80 2.07 8.74
Cu 1.70 -0.95 0.87
Cu 0.35 1.05 0.51
Cu 2.64 1.20 0.02
Cu 0.79 2.60 -1.23